**Computed reaction enthalpies from bond strengths (gas phase, 298.15 K, bond dissociation enthalpies in kJ/mol, ±2 kJ/mol)**

C=CCNCC(=O)O + OO (hydrogen peroxide) -> C=CCNO + O=C(O)CO: ΔH -103.9 kJ/mol
  broken: N-C in C=CCNCC(=O)O 330.2, O-O in OO (hydrogen peroxide) 209.5
  formed: N-O in C=CCNO 264.5, C-O in O=C(O)CO 379.1

CC(=O)NNCC(=O)O + N (ammonia) -> CC(N)=O (acetamide) + NNCC(=O)O: ΔH 17.9 kJ/mol
  broken: C-N in CC(=O)NNCC(=O)O 330.3, N-H in N (ammonia) 448.6
  formed: C-N in CC(N)=O (acetamide) 410.2, N-H in NNCC(=O)O 350.8

CC(=O)ONCC(=O)O + N (ammonia) -> NC(=O)O + CNOC(C)=O: ΔH -24.3 kJ/mol
  broken: C-C in CC(=O)ONCC(=O)O 365.8, N-H in N (ammonia) 448.6
  formed: C-N in NC(=O)O 435.2, C-H in CNOC(C)=O 403.5

CCNCC(=O)O + OO (hydrogen peroxide) -> CCNO + O=C(O)CO: ΔH -103.5 kJ/mol
  broken: N-C in CCNCC(=O)O 330.1, O-O in OO (hydrogen peroxide) 209.5
  formed: N-O in CCNO 264.0, C-O in O=C(O)CO 379.1

COCNCC(=O)O + O (water) -> CO (methanol) + O=C(O)CNCO: ΔH 15.4 kJ/mol
  broken: C-O in COCNCC(=O)O 351.0, O-H in O (water) 496.4
  formed: C-O in CO (methanol) 384.1, O-H in O=C(O)CNCO 447.9